Computed positions (Å) and forces (eV/Å, ±0.009), distorted molecules. Atoms in the order of the SMILES, hydrogens last

## OCC/C=C/CC(F)F

Energy above the relaxed shape: 0.19 eV

atom,x (Å),y (Å),z (Å),Fx (eV/Å),Fy (eV/Å),Fz (eV/Å)
O1,0.75,-0.77,-2.28,-1.99,2.29,1.44
C2,1.89,-1.00,-1.47,-0.07,0.13,0.05
C3,1.51,-1.38,-0.05,0.03,-0.01,0.05
C4,0.79,-0.25,0.62,0.03,-0.02,-0.03
C5,-0.52,-0.22,0.83,-0.02,0.02,0.01
C6,-1.24,0.97,1.39,-0.01,-0.01,0.01
C7,-2.19,1.58,0.38,-0.02,0.00,0.01
F8,-1.52,1.92,-0.75,0.02,0.00,-0.02
F9,-3.14,0.67,0.03,0.01,0.00,0.00
H10,0.14,-0.05,-1.80,2.04,-2.37,-1.50
H11,2.43,-1.81,-1.95,-0.02,-0.02,-0.02
H12,2.54,-0.12,-1.46,0.01,-0.02,0.01
H13,2.42,-1.64,0.50,-0.02,0.01,0.00
H14,0.87,-2.27,-0.08,0.00,0.00,0.00
H15,1.39,0.62,0.88,0.00,0.00,0.00
H16,-1.13,-1.08,0.57,0.00,0.01,0.00
H17,-0.53,1.74,1.68,0.00,0.00,0.00
H18,-1.83,0.70,2.26,0.00,0.00,0.00
H19,-2.70,2.47,0.75,0.00,0.00,0.01

## O=C/C=C/c1ccc(F)cc1

Energy above the relaxed shape: 9.49 eV

atom,x (Å),y (Å),z (Å),Fx (eV/Å),Fy (eV/Å),Fz (eV/Å)
O1,-2.03,-2.86,2.98,-0.01,-8.80,13.73
C2,-2.02,-2.20,2.12,-2.93,4.23,-12.02
C3,-0.97,-1.54,1.57,0.50,5.33,-5.16
C4,-1.19,-0.77,0.40,10.93,0.32,10.52
C5,-0.28,0.09,-0.23,6.28,-0.50,4.42
C6,1.23,0.37,0.26,-16.40,-13.42,12.32
C7,2.09,0.99,-0.20,14.68,14.22,-5.84
C8,1.79,1.92,-1.31,-8.22,-8.45,2.17
F9,2.53,2.50,-2.02,8.96,6.51,-4.37
C10,0.69,1.53,-2.02,-4.37,-0.66,0.79
C11,-0.40,0.63,-1.36,1.40,4.78,-7.44
H12,-2.83,-2.34,1.37,-0.98,0.86,-0.35
H13,-0.12,-1.37,2.07,2.88,0.24,1.99
H14,-1.85,-0.99,-0.12,-11.73,-3.24,-8.13
H15,1.28,-0.27,1.52,0.56,2.13,-3.90
H16,2.98,1.51,0.34,-0.98,-2.21,-0.45
H17,0.44,2.03,-3.03,0.49,-1.00,1.72
H18,-1.19,0.52,-2.06,-1.07,-0.35,0.00

## COC/C=C\CBr

Energy above the relaxed shape: 0.36 eV

atom,x (Å),y (Å),z (Å),Fx (eV/Å),Fy (eV/Å),Fz (eV/Å)
C1,0.73,-0.24,2.00,0.02,0.03,0.02
O2,1.69,0.37,1.16,-0.08,-0.04,0.13
C3,1.36,0.23,-0.21,-4.89,-1.86,2.98
C4,0.19,1.09,-0.58,-0.13,-0.04,0.02
C5,-0.99,0.69,-1.07,-0.01,0.03,0.00
C6,-1.37,-0.71,-1.38,0.00,0.01,0.01
Br7,-2.70,-1.34,-0.08,0.00,0.00,0.00
H8,1.08,-0.11,3.02,-0.01,0.00,0.00
H9,-0.25,0.22,1.88,0.01,0.00,0.00
H10,0.65,-1.31,1.78,0.00,-0.01,0.00
H11,1.19,-0.82,-0.45,-0.08,-0.02,0.04
H12,2.14,0.52,-0.69,5.16,1.91,-3.18
H13,0.33,2.15,-0.39,0.00,0.01,0.00
H14,-1.75,1.43,-1.26,0.01,-0.01,0.00
H15,-0.55,-1.42,-1.31,0.00,-0.01,0.00
H16,-1.86,-0.81,-2.34,0.00,0.00,0.00

## COP(=O)(CC(=O)CCc1ccccc1)OC

Energy above the relaxed shape: 1.69 eV

atom,x (Å),y (Å),z (Å),Fx (eV/Å),Fy (eV/Å),Fz (eV/Å)
C1,-0.76,1.03,-1.42,-1.43,1.50,-0.69
O2,0.37,1.95,-1.21,-1.01,-0.27,-0.14
P3,1.66,1.41,-0.54,2.04,-2.91,0.29
O4,2.12,0.01,-0.88,-0.89,2.79,0.22
C5,1.42,1.44,1.29,-2.57,4.91,-1.24
C6,0.32,0.57,1.78,2.13,-3.13,-0.23
O7,-0.83,0.86,1.94,-1.01,0.99,0.10
C8,0.83,-0.89,1.99,-1.58,1.29,0.94
C9,-0.31,-1.88,2.05,-0.37,-0.11,0.27
C10,-1.00,-1.96,0.69,2.60,-2.20,2.25
C11,-0.40,-2.67,-0.32,1.92,0.60,-3.26
C12,-0.95,-2.73,-1.64,-0.54,-0.11,1.24
C13,-2.29,-2.28,-1.79,1.46,0.08,0.34
C14,-2.89,-1.71,-0.65,-2.75,-0.47,-2.24
C15,-2.28,-1.62,0.59,-2.34,0.99,-1.91
O16,2.74,2.54,-0.92,-0.20,-2.59,0.78
C17,2.44,3.88,-0.82,-3.10,0.91,-0.58
H18,-1.25,1.44,-2.39,0.54,-0.71,1.73
H19,-1.48,1.07,-0.53,1.21,0.03,-1.41
H20,-0.39,0.04,-1.62,0.10,-0.37,0.14
H21,2.38,1.30,1.67,1.22,-0.52,0.97
H22,1.02,2.56,1.52,1.20,-2.28,-0.41
H23,1.55,-1.12,1.27,0.93,-0.32,-1.65
H24,1.42,-0.87,2.89,0.17,0.00,0.99
H25,-1.07,-1.53,2.80,0.85,-0.53,-0.56
H26,0.09,-2.89,2.32,-0.47,0.79,-0.07
H27,0.69,-2.88,-0.31,-0.86,-0.14,0.53
H28,-0.36,-3.14,-2.47,-0.49,0.21,0.56
H29,-2.74,-2.33,-2.80,-0.10,0.17,0.89
H30,-3.99,-1.44,-0.84,1.63,-0.09,0.84
H31,-2.78,-1.19,1.40,-0.73,0.55,1.02
H32,3.25,4.44,-1.16,1.39,0.85,-0.80
H33,1.52,4.06,-1.46,1.11,0.31,0.72
H34,2.21,4.23,0.18,-0.09,-0.23,0.38

## C[C@@H](CB(O)O)OC(=O)CO

Energy above the relaxed shape: 2.50 eV

atom,x (Å),y (Å),z (Å),Fx (eV/Å),Fy (eV/Å),Fz (eV/Å)
C1,0.86,1.48,-1.52,1.14,-0.99,-6.02
C2,0.59,0.78,-0.33,2.33,-0.91,5.05
C3,0.12,1.73,0.79,-1.67,-2.25,0.87
B4,-0.19,0.88,2.20,1.06,3.50,-3.76
O5,-1.09,1.40,3.02,2.93,-4.83,3.37
O6,0.70,-0.07,2.46,-1.01,-2.57,3.87
O7,-0.44,-0.19,-0.46,0.34,-2.12,-1.00
C8,0.00,-1.49,-0.93,-6.59,4.48,2.80
O9,1.06,-1.75,-1.19,7.34,-1.64,-1.83
C10,-1.17,-2.36,-0.98,0.89,-3.53,-1.71
O11,-0.68,-3.77,-1.54,1.47,3.61,0.64
H12,-0.03,1.91,-1.97,-0.22,0.28,0.06
H13,1.23,0.69,-2.32,-0.74,1.34,1.20
H14,1.67,2.19,-1.57,0.08,0.31,0.83
H15,1.59,0.26,0.06,-2.15,0.90,-0.80
H16,-0.82,2.22,0.50,0.16,-0.03,-0.21
H17,0.81,2.52,0.99,0.79,0.46,0.08
H18,-1.70,2.00,2.85,-3.66,3.99,-1.72
H19,0.41,-0.49,3.37,1.22,0.96,-2.54
H20,-1.89,-1.89,-1.63,-0.48,-0.32,-0.28
H21,-1.54,-2.57,-0.01,-0.49,0.00,0.79
H22,0.33,-3.56,-1.68,-2.73,-0.66,0.31

## COC(CO)(CS)OC

Energy above the relaxed shape: 0.55 eV

atom,x (Å),y (Å),z (Å),Fx (eV/Å),Fy (eV/Å),Fz (eV/Å)
C1,0.25,0.55,-2.19,0.00,-0.04,-0.03
O2,0.24,0.99,-0.84,0.27,-0.48,0.09
C3,0.14,-0.02,0.11,0.18,-0.83,0.81
C4,0.29,0.70,1.45,-0.07,0.15,-0.01
O5,0.14,-0.19,2.53,0.02,0.01,-0.02
C6,1.12,-1.24,0.04,0.99,5.62,-7.47
S7,2.87,-0.65,-0.12,-0.65,-0.49,0.50
O8,-1.11,-0.69,0.05,-0.12,0.10,-0.04
C9,-2.25,0.16,0.09,-0.06,-0.02,0.00
H10,1.21,0.11,-2.46,0.01,0.00,0.01
H11,-0.54,-0.16,-2.38,0.00,0.00,0.01
H12,0.09,1.44,-2.80,0.00,0.00,-0.01
H13,-0.42,1.52,1.49,0.01,0.00,0.03
H14,1.29,1.12,1.51,-0.01,-0.01,0.00
H15,-0.65,-0.72,2.36,-0.03,-0.01,0.00
H16,1.00,-1.87,0.76,-0.85,-4.12,4.73
H17,0.93,-1.68,-0.99,0.12,0.02,1.42
H18,3.05,-0.53,1.20,0.18,0.08,-0.02
H19,-2.16,0.99,-0.60,0.00,-0.01,0.00
H20,-3.10,-0.46,-0.19,0.00,0.01,0.00
H21,-2.43,0.55,1.10,0.01,0.00,0.00